**Conformers (calculated, gas phase, atoms numbered as in the SMILES, hydrogens last, machine-learned potential, ±0.4 kJ/mol)**

**C#CC[C@@H](F)CCN**

{"conformer": "1", "shape": "C2-C3-C4-F5 -71°; C3-C4-C6-C7 55°; C4-C6-C7-N8 54°; C6-C7-N8-H17 -178°", "energy_above_the_lowest_kj_per_mol": 0.0}
{"conformer": "2", "shape": "C2-C3-C4-F5 -68°; C3-C4-C6-C7 173°; C4-C6-C7-N8 -66°; C6-C7-N8-H17 -73°", "energy_above_the_lowest_kj_per_mol": 0.6}
{"conformer": "3", "shape": "C2-C3-C4-F5 173°; C3-C4-C6-C7 178°; C4-C6-C7-N8 179°; C6-C7-N8-H17 57°", "energy_above_the_lowest_kj_per_mol": 1.2}
{"conformer": "4", "shape": "C2-C3-C4-F5 64°; C3-C4-C6-C7 177°; C4-C6-C7-N8 -66°; C6-C7-N8-H17 -75°", "energy_above_the_lowest_kj_per_mol": 2.5}
{"conformer": "5", "shape": "C2-C3-C4-F5 -69°; C3-C4-C6-C7 73°; C4-C6-C7-N8 -66°; C6-C7-N8-H17 -58°", "energy_above_the_lowest_kj_per_mol": 2.6}

**C#CC[C@@H](F)COC(F)(F)F**

{"conformer": "1", "shape": "C2-C3-C4-F5 176°; C3-C4-C6-O7 -52°; C4-C6-O7-C8 -177°; C6-O7-C8-F9 -179°", "energy_above_the_lowest_kj_per_mol": 0.0}
{"conformer": "2", "shape": "C2-C3-C4-F5 173°; C3-C4-C6-O7 171°; C4-C6-O7-C8 175°; C6-O7-C8-F9 -61°", "energy_above_the_lowest_kj_per_mol": 1.8}
{"conformer": "3", "shape": "C2-C3-C4-F5 -65°; C3-C4-C6-O7 64°; C4-C6-O7-C8 180°; C6-O7-C8-F9 60°", "energy_above_the_lowest_kj_per_mol": 3.2}
{"conformer": "4", "shape": "C2-C3-C4-F5 -70°; C3-C4-C6-O7 168°; C4-C6-O7-C8 175°; C6-O7-C8-F9 59°", "energy_above_the_lowest_kj_per_mol": 5.0}
{"conformer": "5", "shape": "C2-C3-C4-F5 65°; C3-C4-C6-O7 67°; C4-C6-O7-C8 179°; C6-O7-C8-F9 -180°", "energy_above_the_lowest_kj_per_mol": 6.0}

**C#CC[C@@H](F)CP(C)C**

{"conformer": "1", "shape": "C2-C3-C4-F5 175°; C3-C4-C6-P7 178°; C4-C6-P7-C8 85°", "energy_above_the_lowest_kj_per_mol": 0.0}
{"conformer": "2", "shape": "C2-C3-C4-F5 175°; C3-C4-C6-P7 -62°; C4-C6-P7-C8 172°", "energy_above_the_lowest_kj_per_mol": 0.6}
{"conformer": "3", "shape": "C2-C3-C4-F5 -67°; C3-C4-C6-P7 66°; C4-C6-P7-C8 163°", "energy_above_the_lowest_kj_per_mol": 2.8}
{"conformer": "4", "shape": "C2-C3-C4-F5 65°; C3-C4-C6-P7 69°; C4-C6-P7-C8 77°", "energy_above_the_lowest_kj_per_mol": 4.8}
{"conformer": "5", "shape": "C2-C3-C4-F5 172°; C3-C4-C6-P7 173°; C4-C6-P7-C8 -179°", "energy_above_the_lowest_kj_per_mol": 5.2}